# Bonds broken and formed, computed (gas phase, 298.15 K, bond dissociation enthalpies in kcal/mol, ±0.5 kcal/mol)

C#CCC(O)=CC#CC + ClCl (chlorine) → CC#CC=C(O)CCl + C#CCl (chloroacetylene)
Broken: C-C in C#CCC(O)=CC#CC 108.7, Cl-Cl in ClCl (chlorine) 57.8
Formed: C-Cl in CC#CC=C(O)CCl 66.5, C-Cl in C#CCl (chloroacetylene) 109.6
ΔH = 166.5 - 176.1 = -9.6 kcal/mol